Conformers, calculated (isolated molecules, atoms numbered as in the SMILES, hydrogens last, machine-learned potential, ±0.1 kcal/mol)

CS[C@H]1CCC[C@H]2[C@@H]1CC[C@H]2SC[C@@H]1CCc2oc(N(C)C)nc21

conformer: shape, ΔE (kcal/mol)
1: C1-S2-C3-C4 66°; C10-C11-S12-C13 -71°; C11-S12-C13-C14 -76°; S12-C13-C14-C15 -70°; O18-C19-N20-C21 -170°; S2 on C3 axial; C11 on C7 equatorial; C9 on C8 axial, 0.00
2: C1-S2-C3-C4 70°; C10-C11-S12-C13 -65°; C11-S12-C13-C14 -164°; S12-C13-C14-C15 61°; O18-C19-N20-C21 26°; S2 on C3 equatorial; C11 on C7 axial; C9 on C8 equatorial, 1.41
3: C1-S2-C3-C4 -62°; C10-C11-S12-C13 -179°; C11-S12-C13-C14 83°; S12-C13-C14-C15 54°; O18-C19-N20-C21 -29°, 1.71
4: C1-S2-C3-C4 72°; C10-C11-S12-C13 -179°; C11-S12-C13-C14 172°; S12-C13-C14-C15 -67°; O18-C19-N20-C21 30°, 2.76
5: C1-S2-C3-C4 -72°; C10-C11-S12-C13 -73°; C11-S12-C13-C14 169°; S12-C13-C14-C15 -73°; O18-C19-N20-C21 168°, 3.49

CS[C@H]1CCC[C@H]2C[C@H](Br)CN[C@@H]2C1

1: C1-S2-C3-C4 -175°; C6 on C7 equatorial; Br10 on C9 axial; C14 on C13 equatorial, 0.00
2: C1-S2-C3-C4 66°; C6 on C7 equatorial; Br10 on C9 axial; C14 on C13 equatorial, 0.78
3: C1-S2-C3-C4 73°; C6 on C7 equatorial; Br10 on C9 axial; C14 on C13 equatorial, 1.40
4: C1-S2-C3-C4 -68°; C6 on C7 equatorial; Br10 on C9 axial; C14 on C13 equatorial, 1.57
5: C1-S2-C3-C4 177°; C6 on C7 equatorial; Br10 on C9 axial; C14 on C13 equatorial, 1.62

CS[C@H]1CCC[C@H]2C[C@@H](Br)CN[C@H]2C1

1: C1-S2-C3-C4 163°; C6 on C7 equatorial; Br10 on C9 equatorial; C14 on C13 axial, 0.00
2: C1-S2-C3-C4 63°; C6 on C7 equatorial; Br10 on C9 equatorial; C14 on C13 axial, 0.45
3: C1-S2-C3-C4 -74°; C6 on C7 equatorial; Br10 on C9 equatorial; C14 on C13 axial, 0.75
4: C1-S2-C3-C4 72°; C6 on C7 equatorial; Br10 on C9 equatorial; C14 on C13 axial, 1.73
5: C1-S2-C3-C4 178°; C6 on C7 equatorial; Br10 on C9 equatorial; C14 on C13 axial, 1.84

CS[C@H]1CCC[C@H]2C[C@@H](Br)CN[C@@H]2C1

1: C1-S2-C3-C4 166°; C6 on C7 equatorial; Br10 on C9 equatorial; C14 on C13 equatorial, 0.00
2: C1-S2-C3-C4 -175°; C6 on C7 equatorial; Br10 on C9 equatorial; C14 on C13 equatorial, 0.32
3: C1-S2-C3-C4 168°; C6 on C7 equatorial; Br10 on C9 equatorial; C14 on C13 equatorial, 0.89
4: C1-S2-C3-C4 -65°; C6 on C7 equatorial; Br10 on C9 equatorial; C14 on C13 equatorial, 0.97
5: C1-S2-C3-C4 72°; C6 on C7 equatorial; Br10 on C9 equatorial; C14 on C13 equatorial, 1.50

CS[C@H]1CCC[C@@H]2C[C@H](Br)CN[C@H]2C1

1: C1-S2-C3-C4 161°; C6 on C7 equatorial; Br10 on C9 equatorial; C14 on C13 equatorial, 0.00
2: C1-S2-C3-C4 72°; C6 on C7 equatorial; Br10 on C9 equatorial; C14 on C13 equatorial, 0.05
3: C1-S2-C3-C4 57°; C6 on C7 equatorial; Br10 on C9 equatorial; C14 on C13 equatorial, 0.43
4: C1-S2-C3-C4 -74°; C6 on C7 equatorial; Br10 on C9 equatorial; C14 on C13 equatorial, 0.52
5: C1-S2-C3-C4 -57°; C6 on C7 equatorial; Br10 on C9 equatorial; C14 on C13 equatorial, 1.24

CS[C@H]1CCC[C@H]2C[C@H](Nc3ccccc3)C[C@H](C=O)[C@H]2C1

1: C1-S2-C3-C4 62°; C8-C9-N10-C11 155°; C9-N10-C11-C12 11°; C17-C18-C19-O20 -143°; C6 on C7 equatorial; N10 on C9 axial; C19 on C18 axial; C22 on C21 axial, 0.00
2: C1-S2-C3-C4 163°; C8-C9-N10-C11 85°; C9-N10-C11-C12 167°; C17-C18-C19-O20 11°; C6 on C7 equatorial; N10 on C9 axial; C19 on C18 axial; C22 on C21 axial; hydrogen bond N10-H···O20 2.06 Å, 1.30
3: C1-S2-C3-C4 -72°; C8-C9-N10-C11 86°; C9-N10-C11-C12 -15°; C17-C18-C19-O20 11°; C6 on C7 equatorial; N10 on C9 axial; C19 on C18 axial; C22 on C21 axial; hydrogen bond N10-H···O20 2.06 Å, 1.92
4: C1-S2-C3-C4 -68°; C8-C9-N10-C11 152°; C9-N10-C11-C12 16°; C17-C18-C19-O20 114°; C6 on C7 axial; N10 on C9 equatorial; C19 on C18 equatorial; C22 on C21 equatorial, 2.77
5: C1-S2-C3-C4 -66°; C8-C9-N10-C11 176°; C9-N10-C11-C12 -27°; C17-C18-C19-O20 -16°; C6 on C7 axial; N10 on C9 equatorial; C19 on C18 equatorial; C22 on C21 equatorial, 3.72